Bond dissociation enthalpies, calculated (isolated molecules, 298.15 K, machine-learned potential, ±0.6 kcal/mol):

CC(=O)Oc1cc2cccc(C3CC3)c2[nH]1:

bond,radicals formed,bond dissociation enthalpy (kcal/mol)
C-H,CC(=O)Oc1[c]c2cccc(C3CC3)c2[nH]1 + [H],121.0
C-C,CC(=O)Oc1cc2ccc[c]c2[nH]1 + [CH]1CC1,114.2
C-H,CC(=O)Oc1cc2cc[c]c(C3CC3)c2[nH]1 + [H],113.4
C-H,CC(=O)Oc1cc2[c]ccc(C3CC3)c2[nH]1 + [H],113.3
C-H,CC(=O)Oc1cc2c[c]cc(C3CC3)c2[nH]1 + [H],112.8
C-H,CC(=O)Oc1cc2cccc(C3[CH]C3)c2[nH]1 + [H],109.0
C-O,CC([O])=O + [c]1cc2cccc(C3CC3)c2[nH]1,106.3
C-H,[CH2]C(=O)Oc1cc2cccc(C3CC3)c2[nH]1 + [H],97.9
C-H,CC(=O)Oc1cc2cccc([C]3CC3)c2[nH]1 + [H],96.3
C-C,[CH3] + O=[C]Oc1cc2cccc(C3CC3)c2[nH]1,95.3
N-H,CC(=O)OC1=Cc2cccc(C3CC3)c2[N]1 + [H],88.3
C-O,C[C]=O + [O]c1cc2cccc(C3CC3)c2[nH]1,58.5

O=C(O)c1cc2cccc(Cl)c2[nH]1:

bond,radicals formed,bond dissociation enthalpy (kcal/mol)
C-H,O=C(O)c1[c]c2cccc(Cl)c2[nH]1 + [H],120.9
C-C,O=[C]O + Clc1cccc2c[c][nH]c12,115.3
C-H,O=C(O)c1cc2cc[c]c(Cl)c2[nH]1 + [H],114.7
C-H,O=C(O)c1cc2[c]ccc(Cl)c2[nH]1 + [H],114.0
C-H,O=C(O)c1cc2c[c]cc(Cl)c2[nH]1 + [H],113.4
O-H,[O]C(=O)c1cc2cccc(Cl)c2[nH]1 + [H],111.8
C-O,O=[C]c1cc2cccc(Cl)c2[nH]1 + [OH],110.3
C-Cl,O=C(O)c1cc2ccc[c]c2[nH]1 + [Cl],98.4
N-H,O=C(O)C1=Cc2cccc(Cl)c2[N]1 + [H],96.4

COC(=O)C(C)CCC(C)(C)C:

bond,radicals formed,bond dissociation enthalpy (kcal/mol)
C-H,[CH2]C(CCC(C)(C)C)C(=O)OC + [H],102.3
C-H,[CH2]C(C)(C)CCC(C)C(=O)OC + [H],102.0
C-O,C[O] + CC([C]=O)CCC(C)(C)C,100.4
C-H,[CH2]OC(=O)C(C)CCC(C)(C)C + [H],99.3
C-H,COC(=O)C(C)C[CH]C(C)(C)C + [H],98.9
C-H,COC(=O)C(C)[CH]CC(C)(C)C + [H],98.6
C-C,CO[C]=O + C[CH]CCC(C)(C)C,92.6
C-H,COC(=O)[C](C)CCC(C)(C)C + [H],90.5
C-C,[CH2]C(C)C(=O)OC + [CH2]C(C)(C)C,89.8
C-C,COC(=O)C(C)CC[C](C)C + [CH3],87.6
C-O,[CH3] + CC(CCC(C)(C)C)C([O])=O,87.4
C-C,[CH2]CC(C)C(=O)OC + C[C](C)C,86.3
C-C,COC(=O)[CH]CCC(C)(C)C + [CH3],83.1
C-C,C[CH]C(=O)OC + [CH2]CC(C)(C)C,81.7

C=CC(CCl)OC(=O)Cc1ccc(C)cc1:

bond,radicals formed,bond dissociation enthalpy (kcal/mol)
C-H,C=CC(CCl)OC(=O)Cc1[c]cc(C)cc1 + [H],112.9
C-H,C=CC(CCl)OC(=O)Cc1c[c]c(C)cc1 + [H],112.5
C-H,[CH]=CC(CCl)OC(=O)Cc1ccc(C)cc1 + [H],111.7
C-H,C=[C]C(CCl)OC(=O)Cc1ccc(C)cc1 + [H],108.5
C-C,C=CC(CCl)OC(=O)Cc1cc[c]cc1 + [CH3],102.6
C-O,C=CC([O])CCl + Cc1ccc(C[C]=O)cc1,101.5
C-C,[CH2]C(=O)OC(C=C)CCl + Cc1cc[c]cc1,99.1
C-H,C=CC([CH]Cl)OC(=O)Cc1ccc(C)cc1 + [H],98.4
C-C,[CH]=C + Cc1ccc(CC(=O)O[CH]CCl)cc1,97.5
C-H,[CH2]c1ccc(CC(=O)OC(C=C)CCl)cc1 + [H],89.3
C-H,C=C[C](CCl)OC(=O)Cc1ccc(C)cc1 + [H],85.5
C-Cl,[CH2]C(C=C)OC(=O)Cc1ccc(C)cc1 + [Cl],84.8
C-H,C=CC(CCl)OC(=O)[CH]c1ccc(C)cc1 + [H],84.0
C-C,C=CC(CCl)O[C]=O + [CH2]c1ccc(C)cc1,81.0
C-O,C=C[CH]CCl + Cc1ccc(CC([O])=O)cc1,75.1
C-C,C=C[CH]OC(=O)Cc1ccc(C)cc1 + [CH2]Cl,72.5

C=CCNC(=O)NCN(C)C:

bond,radicals formed,bond dissociation enthalpy (kcal/mol)
C-H,[CH]=CCNC(=O)NCN(C)C + [H],110.9
C-H,C=[C]CNC(=O)NCN(C)C + [H],109.4
N-H,C=CC[N]C(=O)NCN(C)C + [H],104.9
N-H,C=CCNC(=O)[N]CN(C)C + [H],104.7
C-N,C=CCN[C]=O + CN(C)C[NH],96.5
C-N,C=CC[NH] + CN(C)CN[C]=O,95.7
C-H,[CH2]N(C)CNC(=O)NCC=C + [H],94.4
C-C,[CH]=C + [CH2]NC(=O)NCN(C)C,94.0
C-H,C=CCNC(=O)N[CH]N(C)C + [H],92.8
C-N,C=CCNC([NH])=O + [CH2]N(C)C,87.1
C-N,C=CCNC(=O)NC[N]C + [CH3],81.6
C-N,[CH2]NC(=O)NCC=C + C[N]C,78.7
C-H,C=C[CH]NC(=O)NCN(C)C + [H],78.2
C-N,[CH2]C=C + CN(C)CNC([NH])=O,77.6

COc1ccc2c(NC(C)=O)c[nH]c2c1:

bond,radicals formed,bond dissociation enthalpy (kcal/mol)
C-N,COc1ccc2[c]c[nH]c2c1 + CC([NH])=O,116.3
C-H,COc1ccc2c(NC(C)=O)[c][nH]c2c1 + [H],115.1
C-H,COc1[c]c2[nH]cc(NC(C)=O)c2cc1 + [H],114.0
C-H,COc1[c]cc2c(NC(C)=O)c[nH]c2c1 + [H],113.7
C-H,COc1c[c]c2c(NC(C)=O)c[nH]c2c1 + [H],112.4
C-O,C[O] + CC(=O)Nc1c[nH]c2c[c]ccc12,101.5
C-H,[CH2]C(=O)Nc1c[nH]c2cc(OC)ccc12 + [H],97.4
C-H,[CH2]Oc1ccc2c(NC(C)=O)c[nH]c2c1 + [H],97.3
C-C,COc1ccc2c(N[C]=O)c[nH]c2c1 + [CH3],88.9
N-H,COc1ccc2c([N]C(C)=O)c[nH]c2c1 + [H],88.3
N-H,COc1ccc2c(c1)[N]C=C2NC(C)=O + [H],84.7
C-N,COc1ccc2c([NH])c[nH]c2c1 + C[C]=O,79.0
C-O,[CH3] + CC(=O)Nc1c[nH]c2cc([O])ccc12,59.8